# Bond dissociation enthalpy by substituent (calculated, isolated molecules, 298.15 K, machine-learned potential, ±1.9 kJ/mol)

| substituent | molecule | product | bond dissociation enthalpy (kJ/mol) |
| --- | --- | --- | --- |
| tert-butyl | CC(C)(C)CC(O)CBr | CC(C)(C)C[CH]CBr + [OH] | 384 |
| isopropyl | CC(C)CC(O)CBr | CC(C)C[CH]CBr + [OH] | 386 |
| trifluoromethyl | OC(CBr)CC(F)(F)F | [OH] + FC(F)(F)C[CH]CBr | 388 |
| mercapto | OC(CS)CBr | [OH] + SC[CH]CBr | 389 |
| H | CC(O)CBr | C[CH]CBr + [OH] | 391 |
| ethyl | CCCC(O)CBr | CCC[CH]CBr + [OH] | 391 |
| phenyl | OC(CBr)Cc1ccccc1 | [OH] + BrC[CH]Cc1ccccc1 | 391 |
| methyl | CCC(O)CBr | CC[CH]CBr + [OH] | 392 |
| fluoro | OC(CF)CBr | [OH] + FC[CH]CBr | 392 |
| methylperoxy | COOCC(O)CBr | COOC[CH]CBr + [OH] | 393 |
| hydroxymethyl | OCCC(O)CBr | OCC[CH]CBr + [OH] | 394 |
| hydroxy | OCC(O)CBr | OC[CH]CBr + [OH] | 395 |
| ethynyl | C#CCC(O)CBr | C#CC[CH]CBr + [OH] | 395 |
| cyano | N#CCC(O)CBr | N#CC[CH]CBr + [OH] | 395 |
| carboxy | O=C(O)CC(O)CBr | O=C(O)C[CH]CBr + [OH] | 395 |
| benzyl | OC(CBr)CCc1ccccc1 | [OH] + BrC[CH]CCc1ccccc1 | 396 |
| acetoxy | CC(=O)OCC(O)CBr | CC(=O)OC[CH]CBr + [OH] | 396 |
| methoxycarbonyl | COC(=O)CC(O)CBr | COC(=O)C[CH]CBr + [OH] | 396 |
| amino | NCC(O)CBr | NC[CH]CBr + [OH] | 397 |
| acetamido | CC(=O)NCC(O)CBr | CC(=O)NC[CH]CBr + [OH] | 402 |

| substituent | molecule | product | bond dissociation enthalpy (kJ/mol) |
| --- | --- | --- | --- |
| isopropyl | CC(=O)NCNC(=O)NCC(C)C | [CH2]NC(C)=O + CC(C)CNC([NH])=O | 373 |
| H | CNC(=O)NCNC(C)=O | CNC([NH])=O + [CH2]NC(C)=O | 374 |
| methyl | CCNC(=O)NCNC(C)=O | CCNC([NH])=O + [CH2]NC(C)=O | 375 |
| tert-butyl | CC(=O)NCNC(=O)NCC(C)(C)C | [CH2]NC(C)=O + CC(C)(C)CNC([NH])=O | 375 |
| vinyl | C=CCNC(=O)NCNC(C)=O | C=CCNC([NH])=O + [CH2]NC(C)=O | 375 |
| amino | CC(=O)NCNC(=O)NCN | [CH2]NC(C)=O + [NH]C(=O)NCN | 376 |
| mercapto | CC(=O)NCNC(=O)NCS | [CH2]NC(C)=O + [NH]C(=O)NCS | 377 |
| dimethylamino | CC(=O)NCNC(=O)NCN(C)C | [CH2]NC(C)=O + CN(C)CNC([NH])=O | 377 |
| benzyl | CC(=O)NCNC(=O)NCCc1ccccc1 | [CH2]NC(C)=O + [NH]C(=O)NCCc1ccccc1 | 377 |
| ethynyl | C#CCNC(=O)NCNC(C)=O | C#CCNC([NH])=O + [CH2]NC(C)=O | 377 |
| acetyl | CC(=O)CNC(=O)NCNC(C)=O | CC(=O)CNC([NH])=O + [CH2]NC(C)=O | 377 |
| methoxycarbonyl | COC(=O)CNC(=O)NCNC(C)=O | COC(=O)CNC([NH])=O + [CH2]NC(C)=O | 377 |
| hydroxymethyl | CC(=O)NCNC(=O)NCCO | [CH2]NC(C)=O + [NH]C(=O)NCCO | 379 |
| methoxy | COCNC(=O)NCNC(C)=O | COCNC([NH])=O + [CH2]NC(C)=O | 380 |
| trifluoromethyl | CC(=O)NCNC(=O)NCC(F)(F)F | [CH2]NC(C)=O + [NH]C(=O)NCC(F)(F)F | 381 |
| hydroxy | CC(=O)NCNC(=O)NCO | [CH2]NC(C)=O + [NH]C(=O)NCO | 381 |
| acetoxy | CC(=O)NCNC(=O)NCOC(C)=O | [CH2]NC(C)=O + CC(=O)OCNC([NH])=O | 382 |
| fluoro | CC(=O)NCNC(=O)NCF | [CH2]NC(C)=O + [NH]C(=O)NCF | 382 |
| chloro | CC(=O)NCNC(=O)NCCl | [CH2]NC(C)=O + [NH]C(=O)NCCl | 382 |
| bromo | CC(=O)NCNC(=O)NCBr | [CH2]NC(C)=O + [NH]C(=O)NCBr | 382 |

| substituent | molecule | product | bond dissociation enthalpy (kJ/mol) |
| --- | --- | --- | --- |
| vinyl | C#CCSCC=C | C#CC[S] + [CH2]C=C | 261 |
| ethynyl | C#CCSCC#C | C#C[CH2] + C#CC[S] | 265 |
| phenyl | C#CCSCc1ccccc1 | C#CC[S] + [CH2]c1ccccc1 | 271 |
| cyano | C#CCSCC#N | C#CC[S] + [CH2]C#N | 279 |
| formyl | C#CCSCC=O | C#CC[S] + [CH2]C=O | 286 |
| dimethylamino | C#CCSCN(C)C | C#CC[S] + [CH2]N(C)C | 288 |
| amino | C#CCSCN | C#CC[S] + [CH2]N | 291 |
| acetamido | C#CCSCNC(C)=O | C#CC[S] + [CH2]NC(C)=O | 293 |
| carboxy | C#CCSCC(=O)O | C#CC[S] + [CH2]C(=O)O | 294 |
| carbamoyl | C#CCSCC(N)=O | C#CC[S] + [CH2]C(N)=O | 304 |
| chloro | C#CCSCCl | C#CC[S] + [CH2]Cl | 307 |
| methoxy | C#CCSCOC | C#CC[S] + [CH2]OC | 308 |
| nitro | C#CCSC[N+](=O)[O-] | C#CC[S] + [CH2][N+](=O)[O-] | 310 |
| bromo | C#CCSCBr | C#CC[S] + [CH2]Br | 313 |
| ethyl | C#CCSCCC | C#CC[S] + [CH2]CC | 316 |
| isopropyl | C#CCSCC(C)C | C#CC[S] + [CH2]C(C)C | 318 |
| trifluoromethyl | C#CCSCC(F)(F)F | C#CC[S] + [CH2]C(F)(F)F | 320 |
| aminomethyl | C#CCSCCN | C#CC[S] + [CH2]CN | 320 |
| benzyl | C#CCSCCc1ccccc1 | C#CC[S] + [CH2]Cc1ccccc1 | 322 |
| hydroxymethyl | C#CCSCCO | C#CC[S] + [CH2]CO | 323 |